# Bond dissociation enthalpy by substituent, calculated (gas phase, 298.15 K, ±0.03 eV)

substituent: molecule, product, bond dissociation enthalpy (eV)
- methyl: CC(=O)NCNC(=O)c1cccc(C)c1, CC(=O)NCNC(=O)c1cc[c]c(C)c1 + [H], 4.888
- methoxy: COc1cccc(C(=O)NCNC(C)=O)c1, COc1[c]ccc(C(=O)NCNC(C)=O)c1 + [H], 4.919
- formyl: CC(=O)NCNC(=O)c1cccc(C=O)c1, CC(=O)NCNC(=O)c1cc[c]c(C=O)c1 + [H], 4.926
- hydroxy: CC(=O)NCNC(=O)c1cccc(O)c1, CC(=O)NCNC(=O)c1cc[c]c(O)c1 + [H], 4.933
- fluoro: CC(=O)NCNC(=O)c1cccc(F)c1, CC(=O)NCNC(=O)c1cc[c]c(F)c1 + [H], 5.005